# Computed geometry (gas phase, Å, at the energy minimum)

## CC(=O)NC(=O)[C@@H]1CO1, C5H7NO3

16
CC(=O)NC(=O)[C@@H]1CO1
H -2.02 1.00 1.42
H 1.51 -1.94 0.78
N 0.34 0.61 0.02
O -1.56 -0.53 -0.62
H -2.12 1.90 -0.07
H 1.73 -3.22 -0.52
H 0.12 -1.97 -2.01
O 1.93 -1.21 -1.17
C 1.46 -2.21 -0.27
O 0.66 2.52 1.14
C 0.53 -1.48 -1.14
C -1.62 1.86 0.90
C -0.36 -0.42 -0.56
C -0.14 1.73 0.72
H 1.34 0.59 -0.09
H -1.80 2.77 1.46

Rotational constants (GHz): 3.149, 1.083, 0.859

## CC(C)C(=O)[C@@H]1CO1, C6H10O2

18
CC(C)C(=O)[C@@H]1CO1
C 1.78 -0.06 -0.38
H 0.25 0.96 0.71
H 2.53 0.71 -0.21
H 1.91 -0.84 0.36
C 0.19 1.66 -1.33
C 0.38 0.56 -0.30
H -2.17 -1.36 2.52
H -1.56 0.28 1.97
H 0.32 1.27 -2.33
O -0.16 -1.30 1.85
H 0.92 2.46 -1.16
H 1.94 -0.48 -1.37
C -0.63 -0.55 -0.50
H -1.30 -2.41 0.42
H -0.81 2.10 -1.27
C -0.97 -1.41 0.68
O -1.15 -0.79 -1.57
C -1.48 -0.80 1.91

Rotational constants (GHz): 3.150, 1.562, 1.329

## CN(C)C(=O)[C@@H]1CO1, C5H9NO2

17
CN(C)C(=O)[C@@H]1CO1
C -0.40 -0.39 0.63
H 0.79 -0.10 -1.68
H 2.23 -2.55 1.39
H 0.65 1.65 -1.48
N -0.69 0.53 -0.32
C 1.73 -1.59 1.35
H -0.59 0.76 -2.39
C 0.72 -1.35 0.33
O -1.02 -0.48 1.69
H 1.66 -1.04 2.28
O 2.03 -0.79 0.20
C 0.08 0.71 -1.53
H -2.25 1.23 0.83
C -1.72 1.51 -0.07
H -2.42 1.54 -0.91
H -1.28 2.50 0.05
H 0.49 -2.14 -0.37

Rotational constants (GHz): 3.604, 1.648, 1.219

## CSC(=O)[C@@H]1CO1, C4H6O2S

13
CSC(=O)[C@@H]1CO1
H -0.05 0.49 3.35
H -0.76 1.53 2.09
C 0.40 -0.36 -1.50
C -0.71 -1.28 -1.78
C 0.36 0.48 -0.26
C 0.09 0.92 2.36
O 0.38 1.69 -0.30
H -0.94 -1.52 -2.81
O 0.55 -1.75 -1.32
H 0.94 0.09 -2.33
H -1.51 -1.36 -1.06
S 0.26 -0.46 1.23
H 0.99 1.53 2.35

Rotational constants (GHz): 4.382, 1.621, 1.298

## O=C(C(F)F)[C@@H]1CO1, C4H4F2O2

12
O=C(C(F)F)[C@@H]1CO1
H 1.14 1.50 0.16
C -1.50 0.23 -0.48
F -2.81 0.14 -0.18
F -1.13 1.53 -0.37
H -1.35 -0.08 -1.52
H 2.65 0.47 0.40
H 1.25 -1.57 0.69
C 1.61 0.53 0.12
C 0.79 -0.68 0.28
O -1.21 -1.21 1.41
O 1.25 -0.27 -1.01
C -0.68 -0.61 0.51

Rotational constants (GHz): 3.427, 1.692, 1.303

## O=C([C@@H]1CO1)C(F)(F)F, C4H3F3O2

12
O=C([C@@H]1CO1)C(F)(F)F
C -1.07 -1.49 0.14
H 0.57 2.74 -0.10
O 1.70 1.06 0.55
F -1.00 -1.84 1.43
O 0.96 -1.15 -1.07
H 1.09 1.55 -1.41
F -2.15 -0.71 -0.02
C 0.36 0.61 0.43
C 0.20 -0.71 -0.26
H -0.28 0.80 1.28
C 0.86 1.73 -0.38
F -1.23 -2.58 -0.58

Rotational constants (GHz): 3.173, 1.112, 1.027